Tautomeric equilibria, computed (gas phase, 298.15 K, ±0.03 eV)

tautomer A	tautomer B	ΔH (A to B) (eV)	ΔG (A to B) (eV)	B at equilibrium (%)
C=C(O)CC1C=C(C(C)(C)C)C1	CC(=O)CC1C=C(C(C)(C)C)C1	-0.510	-0.542	>99
CC(O)=CC1C=C(C(C)(C)C)C1	CC(=O)CC1C=C(C(C)(C)C)C1	-0.412	-0.451	>99
N=C(O)c1cccc(C(=O)OCCO)c1	NC(=O)c1cccc(C(=O)OCCO)c1	-0.590	-0.577	>99
COc1ccc(C2=C(N)C(O)OC2)cc1	COc1ccc(C2COC(=O)C2N)cc1	-0.686	-0.672	>99
COc1ccc(C2COC(O)C2=N)cc1	COc1ccc(C2COC(=O)C2N)cc1	-0.871	-0.876	>99
COc1ccc(C2COC(O)=C2N)cc1	COc1ccc(C2COC(=O)C2N)cc1	-1.058	-1.016	>99
C=C(O)C(=CC)N=C(O)c1ccccc1	C=CC(NC(=O)c1ccccc1)C(C)=O	-0.728	-0.773	>99
C=CC(N=C(O)c1ccccc1)C(C)=O	C=CC(NC(=O)c1ccccc1)C(C)=O	-0.461	-0.507	>99
C=CC(NC(=O)c1ccccc1)=C(C)O	C=CC(NC(=O)c1ccccc1)C(C)=O	-0.051	-0.109	99
C=CC(N=C(O)c1ccccc1)=C(C)O	C=CC(NC(=O)c1ccccc1)C(C)=O	-0.513	-0.562	>99
O=C1OC(=CO)CC1F	O=CC1CC(F)C(=O)O1	-0.219	-0.236	>99
OC=C1CC(F)=C(O)O1	O=CC1CC(F)C(=O)O1	-1.391	-1.385	>99
O=CC1CC(F)=C(O)O1	O=CC1CC(F)C(=O)O1	-1.145	-1.134	>99
C#Cc1cscc1NC(=C)O	C#Cc1cscc1NC(C)=O	-1.167	-1.183	>99
C#Cc1cscc1N=C(C)O	C#Cc1cscc1NC(C)=O	-0.591	-0.609	>99
C#CCNS(=O)(=O)c1cccc(N=C(C)O)c1	C#CCNS(=O)(=O)c1cccc(NC(C)=O)c1	-0.440	-0.455	>99
C#CCNS(=O)(=O)c1cccc(NC(=C)O)c1	C#CCNS(=O)(=O)c1cccc(NC(C)=O)c1	-1.075	-1.091	>99
OC=CCc1ccc(Cl)cc1	O=CCCc1ccc(Cl)cc1	-0.384	-0.378	>99
[N-]=[N+]=CC(O)=CC1CC1	[N-]=[N+]=CC(=O)CC1CC1	-0.554	-0.559	>99
C=C(O)OCC(=O)c1ccccc1	CC(=O)OCC(=O)c1ccccc1	-1.165	-1.207	>99
CC(=O)OC=C(O)c1ccccc1	CC(=O)OCC(=O)c1ccccc1	-0.393	-0.376	>99
C=C(O)OC=C(O)c1ccccc1	CC(=O)OCC(=O)c1ccccc1	-1.505	-1.514	>99
COC(O)=C1CCCCC1CN	COC(=O)C1CCCCC1CN	-1.055	-1.077	>99
C=C(O)OCOC(O)=C(N)Cc1ccccc1	CC(=O)OCOC(=O)C(N)Cc1ccccc1	-2.016	-2.087	>99
C=C(O)OCOC(=O)C(N)Cc1ccccc1	CC(=O)OCOC(=O)C(N)Cc1ccccc1	-1.072	-1.111	>99
C=C(O)OCOC(O)C(=N)Cc1ccccc1	CC(=O)OCOC(=O)C(N)Cc1ccccc1	-1.898	-1.932	>99
CC(=O)OCOC(O)C(N)=Cc1ccccc1	CC(=O)OCOC(=O)C(N)Cc1ccccc1	-0.701	-0.728	>99